**Tautomers, calculated (gas phase, 298.15 K, ±0.6 kcal/mol)**

| tautomer A | tautomer B | ΔH (A to B) (kcal/mol) | ΔG (A to B) (kcal/mol) |
| --- | --- | --- | --- |
| CC(=O)NNC(=C(O)O)c1ccc(N)cc1 | CC(=O)NNC(C(=O)O)c1ccc(N)cc1 | -16.0 | -17.4 |
| C=C(O)NNC(=C(O)O)c1ccc(N)cc1 | CC(=O)NNC(C(=O)O)c1ccc(N)cc1 | -46.5 | -47.9 |
| CC(O)=NNC(C(=O)O)c1ccc(N)cc1 | CC(=O)NNC(C(=O)O)c1ccc(N)cc1 | -6.7 | -7.7 |
| C=C(O)NNC(C(=O)O)c1ccc(N)cc1 | CC(=O)NNC(C(=O)O)c1ccc(N)cc1 | -23.4 | -25.0 |
| C=C(O)OC(N)C(=O)O | CC(=O)OC(N)C(=O)O | -27.8 | -28.2 |
| CC(=O)OC(N)=C(O)O | CC(=O)OC(N)C(=O)O | -23.9 | -22.8 |
| CC(=O)OC(=N)C(O)O | CC(=O)OC(N)C(=O)O | -18.6 | -17.5 |
| C=C(O)OC(=N)C(O)O | CC(=O)OC(N)C(=O)O | -40.3 | -40.1 |